**Bond lengths and angles, computed (isolated molecules, atoms numbered as in the SMILES, hydrogens last)**

**Cc1ccc(OCc2cn[nH]n2)cc1/C(CN)=N/C1CCCC1**

bond: length (Å)
C1-C2: 1.504
C2:C3: 1.398
C3:C4: 1.384
C4:C5: 1.391
C5-O6: 1.368
O6-C7: 1.417
C7-C8: 1.493
C8:C9: 1.402
C9:N10: 1.332
N10:N11: 1.321
N11:N12: 1.322
C5:C13: 1.388
C13:C14: 1.403
C14-C15: 1.494
C15-C16: 1.521
C16-N17: 1.462
C15=N18: 1.277
N18-C19: 1.456
C19-C20: 1.535
C20-C21: 1.525
C21-C22: 1.528
C22-C23: 1.537
C14:C2: 1.401
C23-C19: 1.554
N12:C8: 1.334

angle: value (degrees)
C1-C2-C3: 118.8
C1-C2-C14: 123.6
C3-C2-C14: 117.6
C2-C3-C4: 122.5
C3-C4-C5: 119.4
C4-C5-O6: 115.8
C4-C5-C13: 119.6
O6-C5-C13: 124.6
C5-O6-C7: 117.6
O6-C7-C8: 112.8
C7-C8-C9: 130.1
C7-C8-N12: 121.7
C9-C8-N12: 108.3
C8-C9-N10: 108.8

**COC(=O)CC(=O)OC(=O)Cc1ccccc1**

bond: length (Å)
C1-O2: 1.435
O2-C3: 1.334
C3=O4: 1.205
C3-C5: 1.509
C5-C6: 1.509
C6=O7: 1.193
C6-O8: 1.375
O8-C9: 1.378
C9=O10: 1.195
C9-C11: 1.504
C11-C12: 1.500
C12:C13: 1.392
C13:C14: 1.391
C14:C15: 1.390
C15:C16: 1.391
C16:C17: 1.390
C17:C12: 1.393

angle: value (degrees)
C1-O2-C3: 114.7
O2-C3-O4: 123.9
O2-C3-C5: 109.7
O4-C3-C5: 126.4
C3-C5-C6: 115.5
C5-C6-O7: 122.8
C5-C6-O8: 118.9
O7-C6-O8: 118.2
C6-O8-C9: 122.0
O8-C9-O10: 123.2
O8-C9-C11: 109.3
O10-C9-C11: 127.4
C9-C11-C12: 112.9
C11-C12-C13: 120.8

**FC(F)c1cc[nH]n1**

bond: length (Å)
F1-C2: 1.361
C2-F3: 1.361
C2-C4: 1.484
C4:C5: 1.409
C5:C6: 1.374
C6:N7: 1.353
N7:N8: 1.339
N8:C4: 1.328

angle: value (degrees)
F1-C2-F3: 106.2
F1-C2-C4: 110.6
F3-C2-C4: 110.6
C2-C4-C5: 129.0
C2-C4-N8: 118.8
C5-C4-N8: 112.2
C4-C5-C6: 104.1
C5-C6-N7: 106.5
C6-N7-N8: 113.1
N7-N8-C4: 104.1

**CC[C@H]1CCCN(C(=O)N[C@H]2C[C@H](/C=C/c3ccccc3)CS2)C1**

bond: length (Å)
C1-C2: 1.523
C2-C3: 1.530
C3-C4: 1.533
C4-C5: 1.527
C5-C6: 1.523
C6-N7: 1.458
N7-C8: 1.374
C8=O9: 1.224
C8-N10: 1.380
N10-C11: 1.458
C11-C12: 1.522
C12-C13: 1.529
C13-C14: 1.497
C14=C15: 1.338
C15-C16: 1.469
C16:C17: 1.400
C17:C18: 1.387
C18:C19: 1.393
C19:C20: 1.389
C20:C21: 1.390
C13-C22: 1.524
C22-S23: 1.826
N7-C24: 1.457
C24-C3: 1.533
S23-C11: 1.819
C21:C16: 1.397

angle: value (degrees)
C1-C2-C3: 113.8
C2-C3-C4: 113.8
C2-C3-C24: 111.0
C4-C3-C24: 108.7
C3-C4-C5: 111.8
C4-C5-C6: 110.1
C5-C6-N7: 111.0
C6-N7-C8: 116.9
C6-N7-C24: 113.2
C8-N7-C24: 123.7
N7-C8-O9: 122.9
N7-C8-N10: 116.2
O9-C8-N10: 120.9
C8-N10-C11: 117.6

**CC[C@H]1CCCN(C(=O)N[C@H]2C[C@@H](/C=C/c3ccccc3)CS2)C1**

bond: length (Å)
C1-C2: 1.524
C2-C3: 1.525
C3-C4: 1.528
C4-C5: 1.525
C5-C6: 1.523
C6-N7: 1.459
N7-C8: 1.378
C8=O9: 1.224
C8-N10: 1.377
N10-C11: 1.456
C11-C12: 1.525
C12-C13: 1.535
C13-C14: 1.501
C14=C15: 1.337
C15-C16: 1.469
C16:C17: 1.399
C17:C18: 1.388
C18:C19: 1.392
C19:C20: 1.390
C20:C21: 1.390
C13-C22: 1.530
C22-S23: 1.826
N7-C24: 1.459
C24-C3: 1.528
S23-C11: 1.820
C21:C16: 1.398

angle: value (degrees)
C1-C2-C3: 114.0
C2-C3-C4: 111.2
C2-C3-C24: 111.8
C4-C3-C24: 109.4
C3-C4-C5: 111.9
C4-C5-C6: 110.2
C5-C6-N7: 110.7
C6-N7-C8: 121.9
C6-N7-C24: 112.4
C8-N7-C24: 115.5
N7-C8-O9: 122.9
N7-C8-N10: 116.2
O9-C8-N10: 120.8
C8-N10-C11: 117.9

**CC[C@H]1CCCN(C(=O)N[C@@H]2C[C@H](/C=C/c3ccccc3)CS2)C1**

bond: length (Å)
C1-C2: 1.523
C2-C3: 1.525
C3-C4: 1.526
C4-C5: 1.524
C5-C6: 1.519
C6-N7: 1.457
N7-C8: 1.378
C8=O9: 1.222
C8-N10: 1.380
N10-C11: 1.445
C11-C12: 1.525
C12-C13: 1.525
C13-C14: 1.493
C14=C15: 1.337
C15-C16: 1.468
C16:C17: 1.397
C17:C18: 1.390
C18:C19: 1.389
C19:C20: 1.393
C20:C21: 1.387
C13-C22: 1.533
C22-S23: 1.819
N7-C24: 1.455
C24-C3: 1.525
S23-C11: 1.831
C21:C16: 1.400

angle: value (degrees)
C1-C2-C3: 113.8
C2-C3-C4: 112.9
C2-C3-C24: 109.7
C4-C3-C24: 109.5
C3-C4-C5: 111.0
C4-C5-C6: 111.2
C5-C6-N7: 109.8
C6-N7-C8: 116.5
C6-N7-C24: 113.5
C8-N7-C24: 122.9
N7-C8-O9: 122.9
N7-C8-N10: 115.9
O9-C8-N10: 121.2
C8-N10-C11: 117.7